Heats of reaction (computed, isolated molecules, 298.15 K, from a machine-learned potential, ±0.8 kcal/mol)

{"reaction": "CC(C)c1nccc(C2CCC2)n1 + ClCl = CC(C)c1ncc(Cl)c(C2CCC2)n1 + Cl", "type": "chlorination of the aromatic ring", "heat_of_reaction_kcal_per_mol": -27.7, "delta_g_kcal_per_mol": -27.1}
{"reaction": "CC(C)c1nccc(CC#N)n1 + ClCl = CC(CCl)c1nccc(CC#N)n1 + Cl", "type": "chlorination of a saturated carbon", "heat_of_reaction_kcal_per_mol": -28.9, "delta_g_kcal_per_mol": -28.2}
{"reaction": "CC(C)c1nccc([N+](=O)[O-])n1 + ClCl = CC(CCl)c1nccc([N+](=O)[O-])n1 + Cl", "type": "chlorination of a saturated carbon", "heat_of_reaction_kcal_per_mol": -28.6, "delta_g_kcal_per_mol": -27.9}
{"reaction": "CC(C)c1ncccn1 + ClCl = CC(CCl)c1ncccn1 + Cl", "type": "chlorination of a saturated carbon", "heat_of_reaction_kcal_per_mol": -29.0, "delta_g_kcal_per_mol": -28.4}
{"reaction": "CCc1ccnc(B(O)O)n1 + ClCl = CC(Cl)c1ccnc(B(O)O)n1 + Cl", "type": "chlorination of a saturated carbon", "heat_of_reaction_kcal_per_mol": -29.0, "delta_g_kcal_per_mol": -28.0}